Calculated isomers (isolated molecules, 298.15 K):

C10H17NO2 (±0.01 eV)

isomer: relative enthalpy (eV)
CC(=O)O[C@H]1CCC[C@H](C2CC2)N1: 0.000
CC(=O)O[C@H]1CCC[C@@H](C2CC2)N1: 0.118

C9H6F3NO3 (±0.03 eV)

O=C(Cc1ccc([N+](=O)[O-])cc1)C(F)(F)F: 3.862
O=C(CC(F)(F)F)c1cccc([N+](=O)[O-])c1: 3.514
O=CN(C(=O)O)c1ccc(C(F)(F)F)cc1: 0.000
O=C/C(=N/O)c1cccc(OC(F)(F)F)c1: 2.849
O=C(CC(=O)c1ccncc1)OC(F)(F)F: 0.948
CC(=O)c1ccc([N+](=O)[O-])c(C(F)(F)F)c1: 3.761
O=[N+]([O-])[C@H]1O[C@@H]1c1ccc(C(F)(F)F)cc1: 4.688
OCc1ccc(OC(F)(F)F)c2nocc12: 2.918
NC(=O)c1ccc(C=O)c(OC(F)(F)F)c1: 0.639
O=C(C[N+](=O)[O-])c1cccc(C(F)(F)F)c1: 3.669

C8H14N6O5S (±0.013 eV)

N[C@]1(NO)C[C@]1(C(=O)c1nc(CCO)n[nH]1)S(N)(=O)=O: 0.000
N[C@]1(NO)C[C@@]1(C(=O)c1nc(CCO)n[nH]1)S(N)(=O)=O: 0.160

C4H6O (±0.011 eV)

C[C@H]1C=C1O: 1.949
O[C@H]1C=CC1: 1.035
C[C@H]1CC1=O: 0.988
CC=C=CO: 1.139
C=C=COC: 1.630
COC1=CC1: 2.446
OCC1=CC1: 2.094
C#C[C@H](C)O: 1.204
C=C[C@H]1CO1: 1.196
C/C=C/C=O: 0.000
CC1=C[C@H]1O: 1.727
O=CC1CC1: 0.397

C13H11NO2 (±0.03 eV)

CC#C[C@H]1C=C(c2ccc([N+](=O)[O-])cc2)C1: 5.560
CC(=O)O[C@H]1[C@H]2[C@H](c3ccc(C#N)cc3)[C@@H]12: 2.070
COC(=O)[C@@H]1[C@H]2[C@H](c3ccc(C#N)cc3)[C@@H]12: 2.184
N#Cc1ccc([C@H]2[C@@H]3[C@@H](CC(=O)O)[C@H]23)cc1: 1.780
N#Cc1ccc([C@H]2C=C(CC(=O)O)C2)cc1: 1.010
C#CC1=CCC[C@H]1c1ccc([N+](=O)[O-])cc1: 4.706
C#C[C@H]1CCC=C1c1ccc([N+](=O)[O-])cc1: 4.745
N#Cc1ccc([C@H]2CCC=C2C(=O)O)cc1: 0.000
COC(=O)[C@H]1C=C(c2ccc(C#N)cc2)C1: 1.391
O=[N+]([O-])c1ccc(C2C=CC=CC=C2)cc1: 3.944
CC(=O)O[C@H]1C=C(c2ccc(C#N)cc2)C1: 1.206
O=[N+]([O-])c1ccc([C@@H]2[C@H]3C=CC=C[C@H]32)cc1: 4.065

C11H21N (±0.01 eV)

C1CC[C@H]2CCCNC[C@@H]2CC1: 0.002
C1CC[C@H]2CCCNC[C@H]2CC1: 0.000

C12H17BN2O5 (±0.04 eV)

NCc1cc2c(c(NCC(=O)O)c1B(O)O)[C@H](O)CC2: 0.000
COC(=O)N(Cc1ccccn1)[C@H]1C[C@H](B(O)O)CO1: 0.877

C7H9NO4 (±0.01 eV)

CC(=O)CCC(=O)/C=C/[N+](=O)[O-]: 0.000
CC(=O)CCC(=O)/C=C\[N+](=O)[O-]: 0.103